Bonds broken and formed, computed (isolated molecules, 298.15 K, bond dissociation enthalpies in kJ/mol, ±3 kJ/mol)

CS(=O)(=O)c1cccc2cc(C3CC3)[nH]c12 + chloromethane (CCl) -> methane (C) + CS(=O)(=O)c1cccc2cc(C3CC3Cl)[nH]c12
Broken: H-C in CS(=O)(=O)c1cccc2cc(C3CC3)[nH]c12 453.8, C-Cl in chloromethane (CCl) 349.7
Formed: H-C in methane (C) 438.0, C-Cl in CS(=O)(=O)c1cccc2cc(C3CC3Cl)[nH]c12 380.8
ΔH = 803.5 - 818.8 = -15.3 kJ/mol